## Bond dissociation enthalpies of O=[N+]([O-])C1CCSC1 (computed, isolated molecules, 298.15 K, ±1.9 kJ/mol)

bond	radicals formed	bond dissociation enthalpy (kJ/mol)
C-H	O=[N+]([O-])[C]1CCSC1 + [H] (hydrogen atom)	391
C-H	O=[N+]([O-])C1[CH]CSC1 + [H] (hydrogen atom)	413
C-H	O=[N+]([O-])C1C[CH]SC1 + [H] (hydrogen atom)	385
C-H	O=[N+]([O-])C1[CH]SCC1 + [H] (hydrogen atom)	373
C-N	O=[N+][O-] + [CH]1CCSC1	251